Distorted molecules: calculated positions (Å), displacements from the relaxed shape (Å), forces (eV/Å, ±0.009) and work on the way back, half of force times distance (eV); atoms in the order of the SMILES, hydrogens last

C[C@@H](CC=O)OC(=O)Cc1cccs1:

{"atoms": ["C", "C", "C", "C", "O", "O", "C", "O", "C", "C", "C", "C", "C", "S", "H", "H", "H", "H", "H", "H", "H", "H", "H", "H", "H", "H"],
 "positions": [[1.04, 2.05, 0.79], [1.78, 0.74, 0.65], [2.32, 0.23, 1.96], [3.21, -0.98, 1.81], [3.6, -1.41, 0.76], [0.86, -0.28, 0.2], [0.63, -0.32, -1.12], [1.14, 0.4, -1.93], [-0.4, -1.39, -1.45], [-1.79, -0.91, -1.14], [-2.74, -0.5, -2.03], [-3.94, -0.08, -1.41], [-3.89, -0.19, -0.05], [-2.37, -0.78, 0.48], [1.72, 2.83, 1.13], [0.62, 2.36, -0.17], [0.23, 1.95, 1.51], [2.57, 0.82, -0.09], [2.92, 1.01, 2.45], [1.51, -0.01, 2.65], [3.53, -1.52, 2.85], [-0.33, -1.6, -2.51], [-0.16, -2.29, -0.88], [-2.57, -0.5, -3.1], [-4.81, 0.27, -1.94], [-4.65, 0.06, 0.67]],
 "displacements": [[0.0, 0.0, 0.0], [0.0, 0.0, 0.0], [0.0, 0.0, 0.0], [0.0, 0.0, 0.0], [0.0, 0.0, 0.0], [0.0, 0.0, 0.0], [0.0, 0.0, 0.0], [0.0, 0.0, 0.0], [0.0, 0.0, 0.0], [0.0, 0.0, 0.0], [0.0, 0.0, 0.0], [0.0, 0.0, 0.0], [0.0, 0.0, 0.0], [0.0, 0.0, 0.0], [0.0, 0.0, 0.0], [0.0, 0.0, 0.0], [0.0, 0.0, 0.0], [0.0, 0.0, 0.0], [0.0, 0.0, 0.0], [0.0, 0.0, 0.0], [0.03, -0.05, 0.09], [0.0, 0.0, 0.0], [0.0, 0.0, 0.0], [0.0, 0.0, 0.0], [0.0, 0.0, 0.0], [0.0, 0.0, 0.0]],
 "forces": [[0.0, -0.01, 0.02], [0.0, -0.05, -0.03], [0.05, -0.01, 0.11], [0.68, -1.09, 1.55], [-0.07, 0.08, 0.37], [0.0, 0.0, -0.02], [0.0, 0.02, -0.01], [0.0, -0.01, 0.02], [0.01, -0.02, 0.03], [-0.02, 0.01, 0.01], [0.03, -0.01, -0.04], [-0.01, 0.01, 0.04], [-0.01, 0.0, -0.03], [0.01, 0.0, 0.0], [0.0, 0.0, 0.0], [0.0, 0.0, -0.01], [0.0, 0.0, 0.0], [0.0, 0.02, 0.0], [0.0, -0.02, 0.0], [-0.01, -0.01, 0.01], [-0.65, 1.07, -2.01], [0.0, 0.0, -0.01], [-0.01, 0.02, -0.01], [0.0, 0.0, 0.02], [-0.01, 0.0, 0.0], [0.01, -0.01, 0.0]],
 "work": [[0.0], [0.0], [0.0], [0.0], [0.0], [0.0], [0.0], [0.0], [0.0], [0.0], [0.0], [0.0], [0.0], [0.0], [0.0], [0.0], [0.0], [0.0], [0.0], [0.0], [0.13], [0.0], [0.0], [0.0], [0.0], [0.0]]}

Sum of the work: 0.13 eV. Energy above the relaxed shape: 0.15 eV

C[S@@](=O)/C=C\C=C=O:

{"atoms": ["C", "S", "O", "C", "C", "C", "C", "O", "H", "H", "H", "H", "H", "H"],
 "positions": [[-1.22, 1.92, 0.99], [-1.22, 0.13, 1.16], [-1.91, -0.35, -0.05], [0.45, -0.1, 0.97], [1.1, -0.77, -0.12], [0.53, -1.29, -1.24], [1.27, -1.86, -2.19], [1.83, -2.48, -2.95], [-2.25, 2.2, 1.19], [-0.53, 2.3, 1.82], [-0.86, 2.15, 0.09], [1.06, 0.24, 1.85], [2.24, -0.84, 0.02], [-0.51, -1.35, -1.4]],
 "displacements": [[0.0, 0.02, -0.04], [0.01, 0.03, 0.02], [0.03, 0.03, 0.02], [-0.06, 0.01, 0.03], [-0.03, -0.03, -0.06], [0.0, 0.03, 0.01], [0.0, 0.04, -0.02], [-0.08, -0.06, 0.04], [0.0, -0.03, 0.03], [0.07, -0.01, -0.01], [-0.01, -0.03, 0.04], [-0.02, -0.02, 0.06], [0.03, 0.0, 0.0], [0.03, -0.08, 0.01]],
 "forces": [[-0.08, -0.92, 5.26], [-0.74, 0.63, 0.69], [-0.62, -0.63, -0.9], [3.36, -1.34, -1.42], [1.85, 2.94, 5.39], [0.26, -1.33, -2.62], [-1.38, 0.42, 1.69], [1.19, -0.71, -1.55], [-0.08, 0.38, -0.19], [-1.06, -0.25, -1.16], [1.2, 1.01, -3.6], [-0.62, -0.47, -1.12], [-2.03, 0.07, -0.33], [-1.23, 0.2, -0.14]],
 "work": [[0.11], [-0.01], [0.03], [0.13], [0.23], [0.03], [0.01], [0.06], [0.01], [0.03], [0.09], [0.02], [0.03], [0.03]]}

Sum of the work: 0.80 eV. Energy above the relaxed shape: 0.79 eV

C=C[C@@H](N/C=C\CF)C(F)(F)F:

{"atoms": ["C", "C", "C", "N", "C", "C", "C", "F", "C", "F", "F", "F", "H", "H", "H", "H", "H", "H", "H", "H", "H"],
 "positions": [[0.58, 2.51, -1.01], [0.27, 2.37, 0.31], [-0.35, 1.02, 0.82], [-0.26, -0.05, -0.15], [-1.11, -1.09, -0.15], [-0.98, -2.14, -0.89], [0.19, -2.52, -1.67], [1.42, -2.19, -1.02], [0.35, 0.63, 2.11], [0.25, 1.7, 3.02], [1.62, 0.32, 1.96], [-0.28, -0.43, 2.64], [0.58, 1.8, -1.72], [1.14, 3.44, -1.3], [0.35, 3.12, 1.1], [-1.27, 1.23, 1.08], [0.72, -0.34, -0.47], [-2.05, -0.91, 0.43], [-1.71, -2.92, -0.75], [0.19, -1.87, -2.52], [0.29, -3.56, -1.89]],
 "displacements": [[-0.09, -0.03, -0.05], [-0.02, 0.04, 0.01], [-0.03, -0.02, 0.03], [-0.03, -0.03, 0.03], [0.01, -0.01, -0.01], [-0.01, 0.09, -0.09], [-0.02, 0.0, 0.0], [0.01, 0.01, -0.01], [0.01, -0.01, -0.01], [0.02, 0.08, 0.0], [-0.01, -0.04, 0.0], [-0.03, 0.01, 0.0], [0.02, 0.02, 0.0], [0.05, -0.05, -0.05], [-0.04, 0.01, 0.06], [0.1, 0.03, 0.05], [0.01, -0.07, -0.04], [-0.04, -0.01, -0.03], [0.02, 0.06, -0.04], [-0.01, 0.04, 0.06], [0.03, 0.01, 0.05]],
 "forces": [[1.49, 3.98, 3.95], [-0.62, -1.77, -1.43], [5.97, 0.08, -1.93], [2.92, 0.88, -0.42], [-2.61, 2.5, 2.01], [-0.34, -4.05, -0.38], [1.26, 1.6, -0.09], [-0.41, -0.09, 0.12], [-1.09, 1.09, 1.03], [0.3, -1.75, -1.08], [0.33, 0.09, 0.14], [0.36, 0.38, 0.25], [-0.49, -2.64, -2.06], [-0.94, -0.79, 0.23], [0.2, 0.04, -0.57], [-5.07, 0.65, 1.13], [-1.89, 1.03, 0.89], [1.01, -0.33, -0.54], [-0.34, -0.04, -0.07], [0.28, -0.31, -0.86], [-0.32, -0.54, -0.3]],
 "work": [[0.23], [0.04], [0.12], [0.06], [0.04], [0.16], [0.01], [0.0], [0.02], [0.07], [0.0], [0.0], [0.03], [0.01], [0.02], [0.22], [0.06], [0.01], [0.0], [0.03], [0.01]]}

Sum of the work: 1.15 eV. Energy above the relaxed shape: 1.19 eV

COC(=O)[C@H]1CC[C@@H](c2ccc(Cl)cc2)CC1:

{"atoms": ["C", "O", "C", "O", "C", "C", "C", "C", "C", "C", "C", "C", "Cl", "C", "C", "C", "C", "H", "H", "H", "H", "H", "H", "H", "H", "H", "H", "H", "H", "H", "H", "H", "H", "H"],
 "positions": [[0.38, 2.18, 3.97], [-0.67, 1.57, 3.21], [-0.7, 1.93, 1.92], [0.08, 2.72, 1.44], [-1.84, 1.26, 1.18], [-1.83, 1.61, -0.3], [-0.66, 0.96, -1.05], [-0.62, -0.56, -0.83], [0.55, -1.19, -1.55], [1.86, -0.81, -1.26], [2.94, -1.4, -1.9], [2.71, -2.38, -2.86], [4.05, -3.12, -3.67], [1.42, -2.78, -3.17], [0.35, -2.17, -2.51], [-0.6, -0.88, 0.66], [-1.8, -0.26, 1.37], [1.35, 1.92, 3.56], [0.27, 1.78, 4.98], [0.26, 3.26, 3.97], [-2.75, 1.64, 1.64], [-2.77, 1.27, -0.73], [-1.78, 2.69, -0.43], [0.27, 1.4, -0.71], [-0.74, 1.17, -2.12], [-1.54, -0.99, -1.25], [2.05, -0.05, -0.51], [3.95, -1.11, -1.67], [1.25, -3.54, -3.92], [-0.66, -2.48, -2.76], [-0.59, -2.18, 0.84], [0.32, -0.49, 1.1], [-1.79, -0.51, 2.43], [-2.72, -0.68, 0.95]],
 "displacements": [[0.0, 0.0, 0.0], [0.0, 0.0, 0.0], [0.0, 0.0, 0.0], [0.0, 0.0, 0.0], [0.0, 0.0, 0.0], [0.0, 0.0, 0.0], [0.0, 0.0, 0.0], [0.0, 0.0, 0.0], [0.0, 0.0, 0.0], [0.0, 0.0, 0.0], [0.0, 0.0, 0.0], [0.0, 0.0, 0.0], [0.0, 0.0, 0.0], [0.0, 0.0, 0.0], [0.0, 0.0, 0.0], [0.0, 0.0, 0.0], [0.0, 0.0, 0.0], [0.0, 0.0, 0.0], [0.0, 0.0, 0.0], [0.0, 0.0, 0.0], [0.0, 0.0, 0.0], [0.0, 0.0, 0.0], [0.0, 0.0, 0.0], [0.0, 0.0, 0.0], [0.0, 0.0, 0.0], [0.0, 0.0, 0.0], [0.0, 0.0, 0.0], [0.0, 0.0, 0.0], [0.0, 0.0, 0.0], [0.0, 0.0, 0.0], [0.0, -0.22, 0.03], [0.0, 0.0, 0.0], [0.0, 0.0, 0.0], [0.0, 0.0, 0.0]],
 "forces": [[0.02, -0.02, -0.01], [0.0, 0.0, -0.01], [0.04, 0.03, 0.01], [-0.02, -0.02, 0.01], [0.04, 0.03, -0.03], [0.02, 0.0, -0.01], [-0.02, 0.03, 0.08], [0.01, -0.25, 0.02], [0.05, 0.02, 0.0], [-0.02, -0.01, -0.01], [-0.02, -0.01, 0.0], [0.03, 0.01, 0.01], [-0.01, 0.0, 0.0], [-0.02, -0.03, -0.03], [-0.05, 0.0, 0.0], [-0.03, -3.23, 0.39], [-0.01, -0.22, 0.05], [-0.01, 0.0, 0.0], [-0.01, 0.0, 0.01], [-0.01, 0.02, 0.0], [0.0, -0.02, 0.01], [0.0, 0.0, 0.0], [-0.01, 0.01, 0.0], [0.0, 0.01, 0.0], [0.01, -0.02, 0.0], [0.0, 0.01, 0.0], [0.0, 0.0, 0.0], [0.01, 0.0, 0.0], [0.0, 0.02, 0.02], [0.02, 0.01, 0.01], [-0.01, 3.82, -0.49], [0.0, -0.21, 0.03], [0.0, 0.0, -0.01], [0.0, 0.0, 0.0]],
 "work": [[0.0], [0.0], [0.0], [0.0], [0.0], [0.0], [0.0], [0.0], [0.0], [0.0], [0.0], [0.0], [0.0], [0.0], [0.0], [0.0], [0.0], [0.0], [0.0], [0.0], [0.0], [0.0], [0.0], [0.0], [0.0], [0.0], [0.0], [0.0], [0.0], [0.0], [0.43], [0.0], [0.0], [0.0]]}

Sum of the work: 0.43 eV. Energy above the relaxed shape: 0.52 eV